Calculated enthalpies of homolysis (gas phase, 298.15 K, ±0.02 eV)

CON1CCC(C(C)=O)C1:

| bond | radicals formed | enthalpy of homolysis (eV) |
| --- | --- | --- |
| N-O | methoxy radical, C[O] + CC(=O)C1CC[N]C1 | 2.298 |
| C-O | methyl radical, [CH3] + CC(=O)C1CCN([O])C1 | 2.330 |
| C-C | CON1C[CH]CC1 + acetyl radical, C[C]=O | 3.544 |
| C-C | CON1CCC([C]=O)C1 + methyl radical, [CH3] | 3.659 |
| C-H | CON1CC[C](C(C)=O)C1 + hydrogen atom, [H] | 3.845 |
| C-H | CON1[CH]C(C(C)=O)CC1 + hydrogen atom, [H] | 4.022 |
| C-H | CON1[CH]CC(C(C)=O)C1 + hydrogen atom, [H] | 4.116 |
| C-H | [CH2]C(=O)C1CCN(OC)C1 + hydrogen atom, [H] | 4.164 |
| C-H | [CH2]ON1CCC(C(C)=O)C1 + hydrogen atom, [H] | 4.179 |
| C-H | CON1C[CH]C(C(C)=O)C1 + hydrogen atom, [H] | 4.272 |

COC(=O)CC(=O)CC(C)=O:

| bond | radicals formed | enthalpy of homolysis (eV) |
| --- | --- | --- |
| C-C | [CH2]C(=O)CC(=O)OC + acetyl radical, C[C]=O | 3.395 |
| C-C | COC(=O)C[C]=O + [CH2]C(C)=O | 3.457 |
| C-C | [CH2]C(=O)OC + CC(=O)C[C]=O | 3.495 |
| C-C | COC(=O)CC(=O)C[C]=O + methyl radical, [CH3] | 3.727 |
| C-C | CO[C]=O + [CH2]C(=O)CC(C)=O | 3.794 |
| C-O | methyl radical, [CH3] + CC(=O)CC(=O)CC([O])=O | 3.873 |
| C-H | COC(=O)CC(=O)[CH]C(C)=O + hydrogen atom, [H] | 3.969 |
| C-H | COC(=O)[CH]C(=O)CC(C)=O + hydrogen atom, [H] | 3.993 |
| C-H | [CH2]C(=O)CC(=O)CC(=O)OC + hydrogen atom, [H] | 4.211 |
| C-H | [CH2]OC(=O)CC(=O)CC(C)=O + hydrogen atom, [H] | 4.333 |
| C-O | methoxy radical, C[O] + CC(=O)CC(=O)C[C]=O | 4.374 |

CS(=O)(=O)CC#CC(F)F:

| bond | radicals formed | enthalpy of homolysis (eV) |
| --- | --- | --- |
| C-S | C[S](=O)=O + [CH2]C#CC(F)F | 2.531 |
| C-S | methyl radical, [CH3] + O=[S](=O)CC#CC(F)F | 3.188 |
| C-H | CS(=O)(=O)[CH]C#CC(F)F + hydrogen atom, [H] | 4.002 |
| C-H | CS(=O)(=O)CC#C[C](F)F + hydrogen atom, [H] | 4.110 |
| C-H | [CH2]S(=O)(=O)CC#CC(F)F + hydrogen atom, [H] | 4.547 |
| C-F | CS(=O)(=O)CC#C[CH]F + fluorine atom, [F] | 4.593 |
| C-C | [C]#CCS(C)(=O)=O + F[CH]F | 5.343 |
| C-C | [CH2]S(C)(=O)=O + [C]#CC(F)F | 5.494 |

CC(=O)NN1CCC(F)C1:

| bond | radicals formed | enthalpy of homolysis (eV) |
| --- | --- | --- |
| N-N | CC([NH])=O + FC1CC[N]C1 | 2.978 |
| C-N | acetyl radical, C[C]=O + [NH]N1CCC(F)C1 | 3.267 |
| N-H | CC(=O)[N]N1CCC(F)C1 + hydrogen atom, [H] | 3.497 |
| C-C | methyl radical, [CH3] + O=[C]NN1CCC(F)C1 | 3.809 |
| C-H | CC(=O)NN1[CH]C(F)CC1 + hydrogen atom, [H] | 3.953 |
| C-H | CC(=O)NN1[CH]CC(F)C1 + hydrogen atom, [H] | 4.054 |
| C-H | [CH2]C(=O)NN1CCC(F)C1 + hydrogen atom, [H] | 4.277 |
| C-H | CC(=O)NN1CC[C](F)C1 + hydrogen atom, [H] | 4.331 |
| C-H | CC(=O)NN1C[CH]C(F)C1 + hydrogen atom, [H] | 4.352 |
| C-F | CC(=O)NN1C[CH]CC1 + fluorine atom, [F] | 4.884 |

CC(=O)Oc1cccc2ccc([N+](=O)[O-])cc12:

| bond | radicals formed | enthalpy of homolysis (eV) |
| --- | --- | --- |
| C-O | acetyl radical, C[C]=O + [O]c1cccc2ccc([N+](=O)[O-])cc12 | 3.093 |
| C-N | CC(=O)Oc1cccc2cc[c]cc12 + O=[N+][O-] | 3.209 |
| C-C | methyl radical, [CH3] + O=[C]Oc1cccc2ccc([N+](=O)[O-])cc12 | 4.091 |
| C-H | [CH2]C(=O)Oc1cccc2ccc([N+](=O)[O-])cc12 + hydrogen atom, [H] | 4.278 |
| C-O | CC([O])=O + O=[N+]([O-])c1ccc2ccc[c]c2c1 | 4.362 |
| C-H | CC(=O)Oc1c[c]cc2ccc([N+](=O)[O-])cc12 + hydrogen atom, [H] | 4.912 |
| C-H | CC(=O)Oc1cccc2[c]cc([N+](=O)[O-])cc12 + hydrogen atom, [H] | 4.940 |
| C-H | CC(=O)Oc1cc[c]c2ccc([N+](=O)[O-])cc12 + hydrogen atom, [H] | 4.947 |
| C-H | CC(=O)Oc1[c]ccc2ccc([N+](=O)[O-])cc12 + hydrogen atom, [H] | 4.996 |
| C-H | CC(=O)Oc1cccc2c[c]c([N+](=O)[O-])cc12 + hydrogen atom, [H] | 5.020 |
| C-H | CC(=O)Oc1cccc2ccc([N+](=O)[O-])[c]c12 + hydrogen atom, [H] | 5.027 |